**Calculated conformers (isolated molecules, atoms numbered as in the SMILES, hydrogens last, ±0.4 kJ/mol)**

**N#C/C=C\[C@@H]1C[C@@H]1c1ccncc1**

| conformer | shape | energy above the lowest (kJ/mol) |
| --- | --- | --- |
| 1 | C3-C4-C5-C6 -148°; C6-C7-C8-C9 -153° | 0.00 |
| 2 | C3-C4-C5-C6 -27°; C6-C7-C8-C9 -9° | 7.93 |
| 3 | C3-C4-C5-C6 -76°; C6-C7-C8-C9 -16° | 11.36 |

**N#C/C=C\[C@@H]1C[C@H]1c1ccncc1**

| conformer | shape | energy above the lowest (kJ/mol) |
| --- | --- | --- |
| 1 | C3-C4-C5-C6 -150°; C6-C7-C8-C9 112° | 0.00 |
| 2 | C3-C4-C5-C6 33°; C6-C7-C8-C9 127° | 9.22 |
| 3 | C3-C4-C5-C6 -35°; C6-C7-C8-C9 -58° | 11.81 |

**N#CC[C@@H]1C[C@H]1/C=C/C=O**

| conformer | shape | energy above the lowest (kJ/mol) |
| --- | --- | --- |
| 1 | C2-C3-C4-C5 36°; C5-C6-C7-C8 28°; C7-C8-C9-O10 -180° | 0.00 |
| 2 | C2-C3-C4-C5 36°; C5-C6-C7-C8 76°; C7-C8-C9-O10 -179° | 1.33 |
| 3 | C2-C3-C4-C5 149°; C5-C6-C7-C8 23°; C7-C8-C9-O10 -180° | 2.56 |
| 4 | C2-C3-C4-C5 -82°; C5-C6-C7-C8 31°; C7-C8-C9-O10 -179° | 3.53 |

**N#CC[C@@H]1C[C@H]1/C=C\C=O**

| conformer | shape | energy above the lowest (kJ/mol) |
| --- | --- | --- |
| 1 | C2-C3-C4-C5 -85°; C5-C6-C7-C8 -148°; C7-C8-C9-O10 -3° | 0.00 |
| 2 | C2-C3-C4-C5 151°; C5-C6-C7-C8 -146°; C7-C8-C9-O10 179° | 1.84 |
| 3 | C2-C3-C4-C5 29°; C5-C6-C7-C8 -151°; C7-C8-C9-O10 -7° | 2.28 |
| 4 | C2-C3-C4-C5 36°; C5-C6-C7-C8 -72°; C7-C8-C9-O10 179° | 10.01 |
| 5 | C2-C3-C4-C5 150°; C5-C6-C7-C8 -51°; C7-C8-C9-O10 178° | 10.35 |

**N#CC[C@@H]1C[C@@H]1/C=C/Cl**

| conformer | shape | energy above the lowest (kJ/mol) |
| --- | --- | --- |
| 1 | C2-C3-C4-C5 151°; C5-C6-C7-C8 26° | 0.00 |
| 2 | C2-C3-C4-C5 -81°; C5-C6-C7-C8 23° | 1.08 |
| 3 | C2-C3-C4-C5 -87°; C5-C6-C7-C8 151° | 1.44 |
| 4 | C2-C3-C4-C5 157°; C5-C6-C7-C8 -133° | 4.26 |

**N#CC[C@@H]1C[C@H]1/C=C/Cl**

| conformer | shape | energy above the lowest (kJ/mol) |
| --- | --- | --- |
| 1 | C2-C3-C4-C5 35°; C5-C6-C7-C8 -22° | 0.00 |
| 2 | C2-C3-C4-C5 36°; C5-C6-C7-C8 96° | 1.28 |
| 3 | C2-C3-C4-C5 150°; C5-C6-C7-C8 -24° | 1.46 |
| 4 | C2-C3-C4-C5 -81°; C5-C6-C7-C8 -24° | 2.17 |
| 5 | C2-C3-C4-C5 154°; C5-C6-C7-C8 104° | 2.26 |